## Bond lengths and angles (calculated, isolated molecules, atoms numbered as in the SMILES, hydrogens last)

### CN[C@@]1([N+](=O)[O-])CC[C@H](CNC2CCCCCC2)CO1

{"bond": "C1-N2", "length_angstrom": 1.460}
{"bond": "N2-C3", "length_angstrom": 1.412}
{"bond": "C3-N4", "length_angstrom": 1.615}
{"bond": "N4=O5", "length_angstrom": 1.223}
{"bond": "N4-O6", "length_angstrom": 1.217}
{"bond": "C3-C7", "length_angstrom": 1.516}
{"bond": "C7-C8", "length_angstrom": 1.522}
{"bond": "C8-C9", "length_angstrom": 1.524}
{"bond": "C9-C10", "length_angstrom": 1.522}
{"bond": "C10-N11", "length_angstrom": 1.454}
{"bond": "N11-C12", "length_angstrom": 1.464}
{"bond": "C12-C13", "length_angstrom": 1.533}
{"bond": "C13-C14", "length_angstrom": 1.530}
{"bond": "C14-C15", "length_angstrom": 1.529}
{"bond": "C15-C16", "length_angstrom": 1.530}
{"bond": "C16-C17", "length_angstrom": 1.529}
{"bond": "C17-C18", "length_angstrom": 1.528}
{"bond": "C9-C19", "length_angstrom": 1.517}
{"bond": "C19-O20", "length_angstrom": 1.434}
{"bond": "O20-C3", "length_angstrom": 1.367}
{"bond": "C18-C12", "length_angstrom": 1.524}

{"angle": "C1-N2-C3", "value_degrees": 116.1}
{"angle": "N2-C3-N4", "value_degrees": 107.0}
{"angle": "N2-C3-C7", "value_degrees": 112.0}
{"angle": "N2-C3-O20", "value_degrees": 108.7}
{"angle": "N4-C3-C7", "value_degrees": 106.3}
{"angle": "N4-C3-O20", "value_degrees": 107.6}
{"angle": "C7-C3-O20", "value_degrees": 114.8}
{"angle": "C3-N4-O5", "value_degrees": 115.5}
{"angle": "C3-N4-O6", "value_degrees": 119.3}
{"angle": "O5-N4-O6", "value_degrees": 125.0}
{"angle": "C3-C7-C8", "value_degrees": 111.4}
{"angle": "C7-C8-C9", "value_degrees": 109.7}
{"angle": "C8-C9-C10", "value_degrees": 112.6}
{"angle": "C8-C9-C19", "value_degrees": 108.8}

### CN[C@@]1([N+](=O)[O-])CC[C@@H](F)N1

{"bond": "C1-N2", "length_angstrom": 1.460}
{"bond": "N2-C3", "length_angstrom": 1.414}
{"bond": "C3-N4", "length_angstrom": 1.597}
{"bond": "N4=O5", "length_angstrom": 1.220}
{"bond": "N4-O6", "length_angstrom": 1.218}
{"bond": "C3-C7", "length_angstrom": 1.524}
{"bond": "C7-C8", "length_angstrom": 1.529}
{"bond": "C8-C9", "length_angstrom": 1.513}
{"bond": "C9-F10", "length_angstrom": 1.405}
{"bond": "C9-N11", "length_angstrom": 1.420}
{"bond": "N11-C3", "length_angstrom": 1.432}

{"angle": "C1-N2-C3", "value_degrees": 114.4}
{"angle": "N2-C3-N4", "value_degrees": 108.4}
{"angle": "N2-C3-C7", "value_degrees": 115.5}
{"angle": "N2-C3-N11", "value_degrees": 114.1}
{"angle": "N4-C3-C7", "value_degrees": 108.9}
{"angle": "N4-C3-N11", "value_degrees": 103.5}
{"angle": "C7-C3-N11", "value_degrees": 105.5}
{"angle": "C3-N4-O5", "value_degrees": 115.9}
{"angle": "C3-N4-O6", "value_degrees": 118.9}
{"angle": "O5-N4-O6", "value_degrees": 125.2}
{"angle": "C3-C7-C8", "value_degrees": 103.4}
{"angle": "C7-C8-C9", "value_degrees": 101.8}
{"angle": "C8-C9-F10", "value_degrees": 108.7}
{"angle": "C8-C9-N11", "value_degrees": 103.5}

### CN[C@@]1([Si](C)(C)C)[C@@H](OC(F)(F)F)[C@]1(O)C=O

{"bond": "C1-N2", "length_angstrom": 1.460}
{"bond": "N2-C3", "length_angstrom": 1.449}
{"bond": "C3-Si4", "length_angstrom": 1.905}
{"bond": "Si4-C5", "length_angstrom": 1.873}
{"bond": "Si4-C6", "length_angstrom": 1.864}
{"bond": "Si4-C7", "length_angstrom": 1.865}
{"bond": "C3-C8", "length_angstrom": 1.519}
{"bond": "C8-O9", "length_angstrom": 1.407}
{"bond": "O9-C10", "length_angstrom": 1.341}
{"bond": "C10-F11", "length_angstrom": 1.335}
{"bond": "C10-F12", "length_angstrom": 1.343}
{"bond": "C10-F13", "length_angstrom": 1.317}
{"bond": "C8-C14", "length_angstrom": 1.492}
{"bond": "C14-O15", "length_angstrom": 1.380}
{"bond": "C14-C16", "length_angstrom": 1.479}
{"bond": "C16=O17", "length_angstrom": 1.210}
{"bond": "C14-C3", "length_angstrom": 1.560}

{"angle": "C1-N2-C3", "value_degrees": 113.3}
{"angle": "N2-C3-Si4", "value_degrees": 119.2}
{"angle": "N2-C3-C8", "value_degrees": 114.2}
{"angle": "N2-C3-C14", "value_degrees": 107.3}
{"angle": "Si4-C3-C8", "value_degrees": 116.8}
{"angle": "Si4-C3-C14", "value_degrees": 126.7}
{"angle": "C8-C3-C14", "value_degrees": 57.9}
{"angle": "C3-Si4-C5", "value_degrees": 104.6}
{"angle": "C3-Si4-C6", "value_degrees": 111.0}
{"angle": "C3-Si4-C7", "value_degrees": 112.4}
{"angle": "C5-Si4-C6", "value_degrees": 106.9}
{"angle": "C5-Si4-C7", "value_degrees": 110.8}
{"angle": "C6-Si4-C7", "value_degrees": 110.9}
{"angle": "C3-C8-O9", "value_degrees": 120.3}

### CN[C@@]1([Si](C)(C)C)[C@H](OC(F)(F)F)[C@@]1(O)C=O

{"bond": "C1-N2", "length_angstrom": 1.456}
{"bond": "N2-C3", "length_angstrom": 1.455}
{"bond": "C3-Si4", "length_angstrom": 1.913}
{"bond": "Si4-C5", "length_angstrom": 1.867}
{"bond": "Si4-C6", "length_angstrom": 1.860}
{"bond": "Si4-C7", "length_angstrom": 1.872}
{"bond": "C3-C8", "length_angstrom": 1.497}
{"bond": "C8-O9", "length_angstrom": 1.403}
{"bond": "O9-C10", "length_angstrom": 1.346}
{"bond": "C10-F11", "length_angstrom": 1.319}
{"bond": "C10-F12", "length_angstrom": 1.339}
{"bond": "C10-F13", "length_angstrom": 1.331}
{"bond": "C8-C14", "length_angstrom": 1.518}
{"bond": "C14-O15", "length_angstrom": 1.383}
{"bond": "C14-C16", "length_angstrom": 1.476}
{"bond": "C16=O17", "length_angstrom": 1.213}
{"bond": "C14-C3", "length_angstrom": 1.527}

{"angle": "C1-N2-C3", "value_degrees": 115.0}
{"angle": "N2-C3-Si4", "value_degrees": 119.2}
{"angle": "N2-C3-C8", "value_degrees": 109.9}
{"angle": "N2-C3-C14", "value_degrees": 113.4}
{"angle": "Si4-C3-C8", "value_degrees": 123.2}
{"angle": "Si4-C3-C14", "value_degrees": 117.2}
{"angle": "C8-C3-C14", "value_degrees": 60.2}
{"angle": "C3-Si4-C5", "value_degrees": 109.1}
{"angle": "C3-Si4-C6", "value_degrees": 114.3}
{"angle": "C3-Si4-C7", "value_degrees": 104.4}
{"angle": "C5-Si4-C6", "value_degrees": 108.9}
{"angle": "C5-Si4-C7", "value_degrees": 110.7}
{"angle": "C6-Si4-C7", "value_degrees": 109.4}
{"angle": "C3-C8-O9", "value_degrees": 118.6}